# Calculated reaction enthalpies from bond strengths (isolated molecules, 298.15 K, bond dissociation enthalpies in kJ/mol, ±2 kJ/mol)

CCC#C[Si](C)(C)C + O → C[Si](C)(C)C#CCO + C
Broken: C-C in CCC#C[Si](C)(C)C 325.6, O-H in O 496.4
Formed: C-O in C[Si](C)(C)C#CCO 333.0, C-H in C 438.0
ΔH = 822.0 - 771.0 = 51.0 kJ/mol

CCCC#CC(C)=O + ClCl → CCCl + CC(=O)C#CCCl
Broken: C-C in CCCC#CC(C)=O 323.5, Cl-Cl in ClCl 242.0
Formed: C-Cl in CCCl 354.2, C-Cl in CC(=O)C#CCCl 285.6
ΔH = 565.5 - 639.8 = -74.3 kJ/mol

CCCC#CCOC + Br → COCC#CCBr + CC
Broken: C-C in CCCC#CCOC 327.1, Br-H in Br 364.7
Formed: C-Br in COCC#CCBr 238.9, C-H in CC 422.8
ΔH = 691.8 - 661.7 = 30.1 kJ/mol

CCCC#CCc1ccccc1 + N → NCC#CCc1ccccc1 + CC
Broken: C-C in CCCC#CCc1ccccc1 324.2, N-H in N 448.6
Formed: C-N in NCC#CCc1ccccc1 305.4, C-H in CC 422.8
ΔH = 772.8 - 728.2 = 44.6 kJ/mol

COC(=O)C#CCc1ccccc1 + Cl → ClCc1ccccc1 + C#CC(=O)OC
Broken: C-C in COC(=O)C#CCc1ccccc1 474.1, Cl-H in Cl 431.1
Formed: C-Cl in ClCc1ccccc1 299.6, C-H in C#CC(=O)OC 559.6
ΔH = 905.2 - 859.2 = 46.0 kJ/mol